Computed proton affinities (isolated molecules, 298.15 K, machine-learned potential, ±0.018 eV):

CP(=O)(O)O

ion formed: atom, proton affinity (eV)
CP(O)(O)=[OH+]: O, 8.849
CP(=O)(O)[OH2+]: O, 7.414

NNc1ncns1

NNc1nc[nH+]s1: N, 9.494
NNc1[nH+]cns1: N, 9.464
[NH3+]Nc1ncns1: N, 8.728
N[NH2+]c1ncns1: N, 8.267